# Geometry and vibrations, calculated (isolated molecules, Å, at the energy minimum)

## C[C@H](CCCO)c1nc2nonc2nc1F, C9H11FN4O2

27
C9H11FN4O2
H -2.5488 -0.3971 -1.5299
C 1.1238 1.5142 -1.8465
H 0.7893 0.3046 3.5264
H -1.1587 1.3656 2.7472
H -0.6417 -1.6365 0.5012
C 2.1843 0.6601 -2.2345
C 0.3062 -0.1715 2.6708
C -0.6060 0.8206 1.9802
H 1.8975 -1.2014 2.1727
C -1.0462 -0.7700 -0.0182
H -0.2660 -1.0310 3.0366
H -2.1247 1.0172 0.4811
C -1.6146 0.2098 1.0083
H -1.7536 -1.9686 -1.6978
C 0.0746 -0.1646 -0.8127
N 3.0794 1.3439 -2.9019
H 0.0193 1.5510 1.4658
N 1.3660 2.7292 -2.2768
F 1.0789 -2.2998 -0.9338
H -2.9457 -1.7170 -0.4220
C 1.1834 -1.0216 -1.2630
H -2.3770 -0.3323 1.5735
N 2.2124 -0.6752 -1.9362
C -2.1388 -1.2443 -0.9804
O 1.2962 -0.5984 1.7327
O 2.5666 2.6164 -2.9230
N 0.0439 1.0966 -1.1197

Harmonic vibrations (cm^-1): 39, 47, 77, 113, 136, 151, 166, 193, 226, 249, 265, 313, 359, 372, 395, 413, 467, 474, 493, 528, 544, 622, 624, 700, 761, 781, 816, 820, 864, 889, 899, 920, 927, 938, 1014, 1045, 1060, 1079, 1113, 1127, 1140, 1194, 1206, 1250, 1298, 1306, 1325, 1331, 1339, 1389, 1396, 1412, 1423, 1453, 1456, 1482, 1491, 1504, 1508, 1521, 1528, 1572, 1615, 1658, 3002, 3033, 3036, 3046, 3062, 3082, 3099, 3103, 3117, 3125, 3852
Zero-point energy: 5.665 eV
Entropy at 298.15 K (vibrations below 60 cm^-1 counted as 60): 495.6 J/(mol K)
Rotational constants (GHz): 0.844, 0.389, 0.367

## N#Cc1cc(Cl)cc(C(N)=O)c1, C8H5ClN2O

17
C8H5ClN2O
N -3.4588 -1.1282 -1.9641
H 2.1713 1.2911 0.0485
H -1.4305 -0.9017 0.8213
O 1.7837 0.7386 2.4345
C -0.3863 0.5466 -2.0660
H -0.7027 0.7006 -3.0864
H 0.8131 -1.2054 3.5964
C -1.1844 -0.1669 -1.1733
C -2.4435 -0.6950 -1.6145
C 0.4409 0.1476 0.5735
C -0.7758 -0.3712 0.1455
C 0.8216 1.0612 -1.6147
Cl 1.8167 1.9489 -2.7086
C 1.2391 0.8765 -0.3055
N 0.3965 -1.0291 2.6992
C 0.9484 -0.0145 1.9766
H -0.0492 -1.7992 2.2377

Harmonic vibrations (cm^-1): 51, 103, 115, 156, 169, 200, 299, 363, 372, 388, 406, 445, 464, 513, 570, 588, 596, 642, 688, 773, 860, 908, 912, 922, 947, 1014, 1099, 1129, 1153, 1240, 1272, 1331, 1385, 1453, 1470, 1622, 1630, 1644, 1766, 2284, 3207, 3221, 3222, 3598, 3729
Zero-point energy: 3.157 eV
Entropy at 298.15 K (vibrations below 60 cm^-1 counted as 60): 429.2 J/(mol K)
Rotational constants (GHz): 0.828, 0.687, 0.379

## C=CCN(C)/C=C\CN, C7H14N2

23
C7H14N2
H 3.0828 -1.2980 -1.1893
H 1.5909 0.2033 0.0164
H -1.0808 -2.3498 -0.4111
H -1.8212 0.5345 1.5496
C -0.8971 0.5945 0.9546
H -2.6526 0.7818 -0.9684
N 3.1809 -1.2340 -0.1842
C 0.8557 -1.7867 0.1524
C -0.4214 -1.5254 -0.1578
H -0.1307 3.5572 -0.7279
H 1.1672 -2.8220 0.1853
N -1.0109 -0.2563 -0.2180
H -2.3600 -0.7847 -1.7214
C -0.3300 2.5074 -0.5717
H 3.9171 -0.5640 -0.0055
H -0.2827 1.8428 -1.4234
H -0.6664 2.7122 1.4849
H -3.0835 -0.7031 -0.0998
H 2.0966 -0.6438 1.4753
C -2.3494 -0.2457 -0.7770
C -0.6219 2.0359 0.6380
H -0.1040 0.2111 1.5960
C 1.9215 -0.7672 0.4027

Harmonic vibrations (cm^-1): 49, 60, 111, 146, 172, 189, 204, 237, 282, 344, 368, 416, 490, 567, 587, 713, 743, 828, 859, 927, 943, 948, 956, 994, 1024, 1032, 1073, 1098, 1122, 1153, 1179, 1194, 1227, 1301, 1317, 1334, 1375, 1394, 1398, 1439, 1450, 1472, 1491, 1506, 1516, 1516, 1656, 1693, 1706, 2948, 2968, 2997, 3035, 3089, 3090, 3132, 3139, 3146, 3157, 3190, 3245, 3498, 3586
Zero-point energy: 5.580 eV
Entropy at 298.15 K (vibrations below 60 cm^-1 counted as 60): 426.9 J/(mol K)
Rotational constants (GHz): 2.139, 1.059, 0.812

## CC(C)(C)/C=C/C=C=O, C8H12O

21
C8H12O
C 0.3024 0.7696 1.9806
H 0.0323 -0.0458 2.6528
H 0.7545 -3.1919 -0.9985
C 0.0314 1.7504 -0.2944
C 1.0038 -2.3097 -1.5701
H -0.4446 1.6697 -1.2723
H -0.0099 1.7069 2.4436
C -1.8915 0.6130 0.8081
H 0.9443 -0.1465 -1.7352
H 1.1119 1.7854 -0.4377
H -2.2069 1.5510 1.2678
C 1.6317 -2.5165 -2.7119
H -0.2782 2.6956 0.1520
H -2.2098 -0.2049 1.4558
O 2.1850 -2.6949 -3.7182
C 0.0226 -0.7446 0.0565
C 0.6587 -0.9736 -1.0979
H -2.4032 0.5077 -0.1484
H 1.3874 0.7795 1.8775
H -0.2500 -1.5974 0.6742
C -0.3717 0.5967 0.6157

Harmonic vibrations (cm^-1): 49, 93, 133, 172, 226, 239, 287, 308, 309, 342, 345, 434, 450, 506, 509, 604, 657, 776, 839, 944, 946, 961, 961, 983, 1041, 1050, 1093, 1144, 1231, 1244, 1282, 1315, 1338, 1397, 1400, 1417, 1431, 1486, 1491, 1495, 1510, 1510, 1526, 1700, 2178, 3023, 3025, 3030, 3099, 3102, 3106, 3108, 3110, 3111, 3118, 3176, 3203
Zero-point energy: 4.870 eV
Entropy at 298.15 K (vibrations below 60 cm^-1 counted as 60): 414.5 J/(mol K)
Rotational constants (GHz): 4.017, 0.624, 0.612

## O=C(O)[C@H]1CCN[C@H](Cc2ccccc2)C1, C13H17NO2

33
C13H17NO2
H 1.1360 -0.6845 -2.6509
H -2.4424 -2.1307 -0.8148
C -0.6178 -0.6743 -3.8852
C -0.5682 -1.4373 -1.5862
O 2.4489 2.8642 2.5088
C 1.2234 -0.5439 1.7110
C 2.3624 1.6855 1.8532
C -2.6317 -1.4878 -2.8559
C 0.0221 1.3996 2.7573
C -1.9300 -1.7229 -1.6766
H -0.5582 0.7488 3.4125
H -1.7201 1.9758 1.6363
C 0.4020 -0.3224 0.4479
H 1.8352 0.5139 3.4890
C -0.7318 1.5583 1.4480
H 0.7027 -1.2760 2.3324
H -2.5194 -0.7817 -4.8805
H 1.1611 -2.0772 -0.5064
O 3.0293 1.4513 0.8784
H 3.1096 3.3841 2.0345
H -0.1914 2.2659 0.7985
H -0.0998 -0.2701 -4.7437
C 0.0780 -0.9093 -2.7061
N -0.8883 0.2513 0.8210
C 1.3862 0.7411 2.5181
H 0.9619 0.3589 -0.2103
H -1.4618 0.3377 -0.0097
H -3.6871 -1.7164 -2.9081
H 2.2003 -0.9484 1.4469
C -1.9772 -0.9626 -3.9634
C 0.1847 -1.6348 -0.2995
H -0.3630 -2.3179 0.3525
H 0.1443 2.3618 3.2507

Harmonic vibrations (cm^-1): 33, 34, 42, 64, 110, 125, 201, 236, 267, 294, 342, 354, 412, 412, 443, 470, 513, 526, 570, 589, 600, 629, 667, 713, 744, 762, 794, 821, 834, 856, 862, 893, 900, 932, 962, 987, 990, 1005, 1019, 1028, 1050, 1076, 1104, 1107, 1120, 1128, 1156, 1170, 1174, 1194, 1199, 1215, 1234, 1257, 1265, 1310, 1320, 1330, 1338, 1358, 1361, 1371, 1381, 1402, 1409, 1433, 1469, 1482, 1488, 1490, 1499, 1511, 1533, 1632, 1654, 1806, 2933, 2959, 3036, 3039, 3046, 3060, 3088, 3090, 3104, 3119, 3168, 3173, 3185, 3194, 3206, 3509, 3771
Zero-point energy: 7.733 eV
Entropy at 298.15 K (vibrations below 60 cm^-1 counted as 60): 496.6 J/(mol K)
Rotational constants (GHz): 1.194, 0.264, 0.249

## O=C(O)[C@H]1CCN[C@@H](Cc2ccccc2)C1, C13H17NO2

33
C13H17NO2
H -4.8790 1.1722 -0.4182
H 1.5313 1.8434 -0.9158
H 1.1223 -2.0800 -0.5822
C -2.0149 0.8956 2.1482
H 4.3074 -3.1044 -1.7340
H 2.0068 -0.6662 -2.5774
C 2.7067 -0.6155 -0.5418
O 4.7879 -1.7157 -0.0197
H -4.8396 2.6717 1.5511
H -0.7484 0.9447 -0.9523
C -4.0554 1.9420 1.4078
H -2.9997 2.4845 3.1975
C -4.0766 1.0999 0.3026
H -0.6361 -1.4079 1.7691
C 0.3482 -0.2680 0.2504
C 2.3257 0.0791 -1.8492
H 3.1854 0.6105 -2.2599
C 3.8056 -1.6288 -0.7107
C 1.1839 1.0487 -1.5946
H 0.8771 1.5205 -2.5271
C -3.0664 0.1593 0.1216
C -2.0235 0.0453 1.0406
H 3.0952 0.1224 0.1625
C 1.4707 -1.2808 0.0758
H -1.2152 0.8140 2.8742
C -0.9019 -0.9328 0.8225
O 3.5666 -2.4854 -1.7287
H -1.2186 -1.7160 0.1316
H -3.0846 -0.4947 -0.7406
C -3.0206 1.8366 2.3325
H 0.6888 0.5011 0.9667
H 1.7258 -1.7184 1.0430
N 0.0452 0.3230 -1.0456

Harmonic vibrations (cm^-1): 16, 33, 42, 57, 115, 135, 162, 220, 256, 295, 318, 342, 356, 412, 434, 479, 516, 525, 557, 594, 613, 629, 651, 712, 760, 775, 791, 830, 841, 859, 868, 885, 920, 931, 975, 989, 995, 1005, 1006, 1019, 1050, 1077, 1091, 1110, 1134, 1137, 1164, 1173, 1188, 1197, 1199, 1225, 1234, 1276, 1276, 1304, 1329, 1330, 1337, 1360, 1361, 1377, 1377, 1387, 1403, 1425, 1477, 1484, 1489, 1495, 1500, 1510, 1532, 1632, 1653, 1810, 2905, 2939, 3036, 3040, 3052, 3062, 3089, 3090, 3095, 3111, 3166, 3174, 3186, 3195, 3207, 3517, 3771
Zero-point energy: 7.728 eV
Entropy at 298.15 K (vibrations below 60 cm^-1 counted as 60): 500.4 J/(mol K)
Rotational constants (GHz): 1.529, 0.218, 0.211